Calculated positions (pm) and forces (nN, ±0.014), one bond to hydrogen stretched or pressed. Atoms in the order of the SMILES, hydrogens last

molecule,bond,relaxed length (pm),length (pm),"force on H, away from its neighbour (nN)",energy above the relaxed shape (zJ)
CN(C)[C@@H]1CCC[C@@H]1C=[N+]=[N-],C6–H22,108.8,130.6,-6.219,83
NC/C=C/C=C\C=O,C4–H14,108.0,118.8,-4.478,26

CN(C)[C@@H]1CCC[C@@H]1C=[N+]=[N-]

atom x y z Fx Fy Fz
C1 54.8 6.7 -243.7 -0.044 -0.056 0.026
N2 -35.2 55.0 -140.1 0.018 0.027 0.001
C3 -168.7 69.9 -195.5 -0.021 -0.021 -0.029
C4 -36.2 -35.1 -26.1 0.039 -0.089 0.013
C5 -128.6 11.0 87.7 0.079 0.241 0.177
C6 -66.4 -44.7 217.7 1.369 4.031 3.196
C7 60.2 -119.9 173.3 0.075 0.335 0.171
C8 100.3 -51.7 42.6 -0.017 0.007 0.004
C9 161.3 84.2 64.8 0.053 -0.033 0.037
N10 241.2 103.2 164.8 0.009 0.000 0.016
N11 310.0 116.2 255.1 -0.030 -0.004 -0.023
H12 157.3 4.7 -207.2 0.012 0.002 0.007
H13 50.5 73.9 -329.1 0.003 0.023 -0.020
H14 27.9 -94.5 -277.9 0.014 0.030 0.002
H15 -210.4 -26.2 -229.7 0.011 0.003 0.007
H16 -236.1 112.1 -121.4 -0.009 0.015 0.016
H17 -164.9 137.6 -280.6 0.001 0.003 -0.007
H18 -67.4 -136.2 -58.8 0.005 0.011 0.001
H19 -130.4 120.0 89.1 -0.014 -0.031 -0.034
H20 -230.7 -23.5 73.1 -0.017 -0.032 0.040
H21 -134.8 -110.0 271.5 0.088 0.274 0.217
H22 -34.8 53.1 298.2 -1.529 -4.706 -3.768
H23 37.3 -224.5 152.5 -0.078 -0.027 0.002
H24 139.1 -118.4 248.4 -0.003 -0.023 -0.020
H25 166.8 -115.6 -16.1 0.001 -0.009 -0.006
H26 143.0 168.8 0.9 -0.018 0.026 -0.027

NC/C=C/C=C\C=O

atom x y z Fx Fy Fz
N1 30.3 -58.6 251.6 -0.007 -0.008 0.105
C2 -103.7 -84.7 201.1 -0.016 -0.042 0.023
C3 -116.1 -54.5 55.1 0.249 0.085 0.075
C4 -20.9 2.9 -19.8 3.457 1.064 1.765
C5 -40.9 28.1 -161.2 0.142 0.034 0.050
C6 46.3 85.2 -246.8 0.028 0.031 -0.052
C7 179.5 133.5 -210.1 0.008 0.012 0.049
O8 255.7 183.5 -290.4 0.003 0.000 -0.022
H9 31.9 -67.3 352.3 -0.003 0.001 -0.051
H10 95.3 -127.2 215.3 0.002 -0.010 -0.003
H11 -137.9 -187.7 217.6 0.015 0.033 -0.012
H12 -173.5 -20.8 255.6 -0.002 0.008 0.010
H13 -210.1 -82.4 8.6 0.004 0.011 -0.026
H14 81.0 34.5 32.4 -3.871 -1.206 -1.903
H15 -136.8 -3.4 -200.9 -0.013 -0.011 0.031
H16 19.7 98.3 -350.9 0.001 -0.004 0.024
H17 209.5 123.4 -104.6 0.004 0.005 -0.064